Acidities, computed (isolated molecules, 298.15 K, machine-learned potential, ±3 kJ/mol)

**C=C(c1cc(OC(F)(F)F)n(CCO)c1C)[Si](C)(C)C**

ion formed,atom,deprotonation enthalpy (kJ/mol)
C=C(c1cc(OC(F)(F)F)n(CC[O-])c1C)[Si](C)(C)C,O,1512

**C=C(c1ccc(B(O)OCCN)c(S)c1CO)C(F)F**

ion formed,atom,deprotonation enthalpy (kJ/mol)
C=C(c1ccc(B(O)OCCN)c([S-])c1CO)C(F)F,S,1318
C=C(c1ccc(B([O-])OCCN)c(S)c1CO)C(F)F,O,1448
C=C(c1ccc(B(O)OCC[NH-])c(S)c1CO)C(F)F,N,1641

**C=C(c1nnn[nH]1)C(N)C(F)F**

ion formed,atom,deprotonation enthalpy (kJ/mol)
C=C(c1nnn[n-]1)C(N)C(F)F,N,1345